## Bond dissociation enthalpies (computed, isolated molecules, 298.15 K, ±0.03 eV)

### CSC1CCCCC1C(C)(C)C

bond: radicals formed, bond dissociation enthalpy (eV)
C-H: [CH2]C(C)(C)C1CCCCC1SC + [H], 4.378
C-H: CSC1C[CH]CCC1C(C)(C)C + [H], 4.302
C-H: CSC1CC[CH]CC1C(C)(C)C + [H], 4.290
C-H: CSC1CCC[CH]C1C(C)(C)C + [H], 4.283
C-H: CSC1[CH]CCCC1C(C)(C)C + [H], 4.232
C-H: CSC1CCCC[C]1C(C)(C)C + [H], 4.045
C-H: [CH2]SC1CCCCC1C(C)(C)C + [H], 4.031
C-H: CS[C]1CCCCC1C(C)(C)C + [H], 4.016
C-C: CSC1CCCCC1[C](C)C + [CH3], 3.587
C-C: CSC1[CH]CCCC1 + C[C](C)C, 3.493
C-S: [CH3] + CC(C)(C)C1CCCCC1[S], 3.160
C-S: C[S] + CC(C)(C)C1[CH]CCCC1, 3.021

### CC(=O)n1ncc(NS(=O)(=O)c2ncc(P(C)C)[nH]2)n1

C-H: CC(=O)n1n[c]c(NS(=O)(=O)c2ncc(P(C)C)[nH]2)n1 + [H], 5.209
C-H: CC(=O)n1ncc(NS(=O)(=O)c2n[c]c(P(C)C)[nH]2)n1 + [H], 5.091
C-N: CC(=O)n1n[c]cn1 + CP(C)c1cnc(S([NH])(=O)=O)[nH]1, 4.901
C-H: [CH2]P(C)c1cnc(S(=O)(=O)Nc2cnn(C(C)=O)n2)[nH]1 + [H], 4.246
C-H: [CH2]C(=O)n1ncc(NS(=O)(=O)c2ncc(P(C)C)[nH]2)n1 + [H], 4.235
C-P: CC(=O)n1ncc(NS(=O)(=O)c2nc[c][nH]2)n1 + C[P]C, 4.172
N-H: CC(=O)n1ncc(NS(=O)(=O)C2=NC=C(P(C)C)[N]2)n1 + [H], 4.134
N-H: CC(=O)n1ncc([N]S(=O)(=O)c2ncc(P(C)C)[nH]2)n1 + [H], 4.132
C-C: [CH3] + CP(C)c1cnc(S(=O)(=O)Nc2cnn([C]=O)n2)[nH]1, 4.076
C-N: C[C]=O + CP(C)c1cnc(S(=O)(=O)NC2=N[N]N=C2)[nH]1, 3.833
C-S: CC(=O)n1ncc(N[S](=O)=O)n1 + CP(C)c1cn[c][nH]1, 3.793
C-P: C[P]c1cnc(S(=O)(=O)Nc2cnn(C(C)=O)n2)[nH]1 + [CH3], 3.061
N-S: CC(=O)n1ncc([NH])n1 + CP(C)c1cnc([S](=O)=O)[nH]1, 2.819

### C=CC(OC(=O)CC(F)F)[Si](C)(C)C

C-F: C=CC(OC(=O)C[CH]F)[Si](C)(C)C + [F], 5.264
C-H: [CH]=CC(OC(=O)CC(F)F)[Si](C)(C)C + [H], 4.851
C-H: C=[C]C(OC(=O)CC(F)F)[Si](C)(C)C + [H], 4.703
C-H: C=CC(OC(=O)C[C](F)F)[Si](C)(C)C + [H], 4.444
C-H: [CH2][Si](C)(C)C(C=C)OC(=O)CC(F)F + [H], 4.397
C-H: C=CC(OC(=O)[CH]C(F)F)[Si](C)(C)C + [H], 4.279
C-C: [CH]=C + C[Si](C)(C)[CH]OC(=O)CC(F)F, 4.162
C-C: C=CC(O[C]=O)[Si](C)(C)C + [CH2]C(F)F, 4.084
C-Si: C=CC(OC(=O)CC(F)F)[Si](C)C + [CH3], 4.038
C-C: [CH2]C(=O)OC(C=C)[Si](C)(C)C + F[CH]F, 3.973
C-O: C=CC([O])[Si](C)(C)C + O=[C]CC(F)F, 3.914
C-H: C=C[C](OC(=O)CC(F)F)[Si](C)(C)C + [H], 3.596
C-O: C=C[CH][Si](C)(C)C + [O]C(=O)CC(F)F, 3.229
C-Si: C=C[CH]OC(=O)CC(F)F + C[Si](C)C, 3.189